## Electron affinities of radicals, computed (isolated molecules, 298.15 K, machine-learned potential, ±0.5 kcal/mol)

radical: anion, electron affinity (kcal/mol)
CC(=O)C1CCC=C1[S]: CC(=O)C1CCC=C1[S-], 55.5